Calculated conformers (gas phase, atoms numbered as in the SMILES, hydrogens last, ±0.004 eV)

**CS[C@@H]1C[C@@H](S)CC[C@H]1Cl**

{"conformer": "1", "shape": "C1-S2-C3-C4 -158°; C4-C5-S6-H18 63°; S2 on C3 axial; S6 on C5 equatorial; Cl10 on C9 axial", "delta_e_ev": 0.000}
{"conformer": "2", "shape": "C1-S2-C3-C4 -74°; C4-C5-S6-H18 63°; S2 on C3 axial; S6 on C5 equatorial; Cl10 on C9 axial", "delta_e_ev": 0.014}
{"conformer": "3", "shape": "C1-S2-C3-C4 -159°; C4-C5-S6-H18 -62°; S2 on C3 axial; S6 on C5 equatorial; Cl10 on C9 axial", "delta_e_ev": 0.015}
{"conformer": "4", "shape": "C1-S2-C3-C4 -77°; C4-C5-S6-H18 -64°; S2 on C3 axial; S6 on C5 equatorial; Cl10 on C9 axial", "delta_e_ev": 0.045}
{"conformer": "5", "shape": "C1-S2-C3-C4 37°; C4-C5-S6-H18 63°; S2 on C3 axial; S6 on C5 equatorial; Cl10 on C9 axial", "delta_e_ev": 0.170}

**CS[C@@H]1C[C@H](S)CC[C@@H]1Cl**

{"conformer": "1", "shape": "C1-S2-C3-C4 178°; C4-C5-S6-H18 -64°; S2 on C3 equatorial; S6 on C5 equatorial; Cl10 on C9 axial", "delta_e_ev": 0.000}
{"conformer": "2", "shape": "C1-S2-C3-C4 40°; C4-C5-S6-H18 -65°; S2 on C3 equatorial; S6 on C5 equatorial; Cl10 on C9 axial", "delta_e_ev": 0.011}
{"conformer": "3", "shape": "C1-S2-C3-C4 -78°; C4-C5-S6-H18 -180°; S2 on C3 equatorial; S6 on C5 equatorial; Cl10 on C9 axial", "delta_e_ev": 0.018}
{"conformer": "4", "shape": "C1-S2-C3-C4 -79°; C4-C5-S6-H18 57°; S2 on C3 equatorial; S6 on C5 equatorial; Cl10 on C9 axial", "delta_e_ev": 0.020}
{"conformer": "5", "shape": "C1-S2-C3-C4 179°; C4-C5-S6-H18 -179°; S2 on C3 equatorial; S6 on C5 equatorial; Cl10 on C9 axial", "delta_e_ev": 0.026}

**CS[C@@H]1C[C@H](S)CC[C@H]1Cl**

{"conformer": "1", "shape": "C1-S2-C3-C4 -143°; C4-C5-S6-H18 -63°; S2 on C3 equatorial; S6 on C5 equatorial; Cl10 on C9 equatorial", "delta_e_ev": 0.000}
{"conformer": "2", "shape": "C1-S2-C3-C4 -142°; C4-C5-S6-H18 -179°; S2 on C3 equatorial; S6 on C5 equatorial; Cl10 on C9 equatorial", "delta_e_ev": 0.013}
{"conformer": "3", "shape": "C1-S2-C3-C4 74°; C4-C5-S6-H18 -64°; S2 on C3 equatorial; S6 on C5 equatorial; Cl10 on C9 equatorial", "delta_e_ev": 0.024}
{"conformer": "4", "shape": "C1-S2-C3-C4 75°; C4-C5-S6-H18 60°; S2 on C3 equatorial; S6 on C5 equatorial; Cl10 on C9 equatorial", "delta_e_ev": 0.026}
{"conformer": "5", "shape": "C1-S2-C3-C4 75°; C4-C5-S6-H18 179°; S2 on C3 equatorial; S6 on C5 equatorial; Cl10 on C9 equatorial", "delta_e_ev": 0.032}

**C=Cc1ccc([C@@H](C)[C@@H](OC)C(N)=O)cc1N(C)C**

{"conformer": "1", "shape": "C1-C2-C3-C4 31°; C5-C6-C7-C8 134°; C6-C7-C9-O10 -65°; C7-C9-O10-C11 -158°; C7-C9-C12-N13 -106°", "delta_e_ev": 0.000}
{"conformer": "2", "shape": "C1-C2-C3-C4 -32°; C5-C6-C7-C8 119°; C6-C7-C9-O10 62°; C7-C9-O10-C11 -159°; C7-C9-C12-N13 -87°", "delta_e_ev": 0.068}
{"conformer": "3", "shape": "C1-C2-C3-C4 31°; C5-C6-C7-C8 140°; C6-C7-C9-O10 154°; C7-C9-O10-C11 -85°; C7-C9-C12-N13 -116°", "delta_e_ev": 0.127}
{"conformer": "4", "shape": "C1-C2-C3-C4 -30°; C5-C6-C7-C8 163°; C6-C7-C9-O10 173°; C7-C9-O10-C11 -174°; C7-C9-C12-N13 90°", "delta_e_ev": 0.137}
{"conformer": "5", "shape": "C1-C2-C3-C4 -31°; C5-C6-C7-C8 161°; C6-C7-C9-O10 175°; C7-C9-O10-C11 -174°; C7-C9-C12-N13 92°", "delta_e_ev": 0.137}